## Isomers, calculated (gas phase, 298.15 K, machine-learned potential, ±0.2 kcal/mol)

### C10H16O2

isomer: enthalpy above the lowest of these (kcal/mol)
- O=C1[C@@H](CO)CC[C@H]1C1CCC1: 0.3
- O=C1[C@@H](CO)CC[C@@H]1C1CCC1: 0.0

### C14H16N2O2

- CO/C(Cc1ccco1)=N\Cc1ccc(N)cc1: 3.9
- CO/C(Cc1ccco1)=N/Cc1ccc(N)cc1: 0.0

### C9H9NO3

- C#CC[C@@H]1C(=O)NC(=O)[C@@H]1[C@H]1CO1: 1.4
- C#CC[C@@H]1C(=O)NC(=O)[C@@H]1[C@@H]1CO1: 0.8
- C#CC[C@@H]1C(=O)NC(=O)[C@H]1[C@H]1CO1: 0.2
- C#CC[C@@H]1C(=O)NC(=O)[C@H]1[C@@H]1CO1: 0.0

### C6H11FN2O4Si

- C[Si](C)(C)[C@@]1([N+](=O)[O-])[C@H](F)[C@@H]1[N+](=O)[O-]: 7.8
- C[Si](C)(C)[C@@]1([N+](=O)[O-])[C@@H]([N+](=O)[O-])[C@@H]1F: 1.9
- C[Si](C)(C)[C@@]1([N+](=O)[O-])[C@@H](F)[C@H]1[N+](=O)[O-]: 1.8
- C[Si](C)(C)[C@]1([N+](=O)[O-])[C@@H]([N+](=O)[O-])[C@@H]1F: 0.0